# Dissociation curves (computed, isolated molecules, molecules kept rigid in the shapes that they have in contact, zero with the same shapes far apart, ±0.1 kcal/mol)

## Oc1ccccn1 (2-hydroxypyridine) and FF (fluorine), N···F

| distance (Å) | interaction energy (kcal/mol) |
| --- | --- |
| 2.16 | -0.5 |
| 2.36 | -2.0 |
| 2.56 | -2.3 |
| 2.76 | -2.2 |
| 2.96 | -1.8 |
| 3.26 | -1.3 |
| 3.56 | -0.9 |
| 4.06 | -0.4 |
| 4.56 | -0.2 |
| 5.56 | 0.0 |
| 6.56 | 0.0 |
| 8.56 | 0.0 |

## [F-] (fluoride) and C (methane), F···H

| distance (Å) | interaction energy (kcal/mol) |
| --- | --- |
| 1.45 | -2.9 |
| 1.65 | -6.6 |
| 1.85 | -7.4 |
| 2.05 | -7.0 |
| 2.25 | -6.1 |
| 2.55 | -4.7 |
| 2.85 | -3.6 |
| 3.35 | -2.3 |
| 3.85 | -1.5 |
| 4.85 | -0.7 |
| 5.85 | -0.3 |
| 7.85 | -0.1 |

## S[C@@H]1C=CCC1 and CBr (bromomethane), S···Br

| distance (Å) | interaction energy (kcal/mol) |
| --- | --- |
| 3.79 | -2.2 |
| 3.99 | -3.2 |
| 4.19 | -3.4 |
| 4.39 | -3.2 |
| 4.59 | -2.9 |
| 4.89 | -2.3 |
| 5.19 | -1.8 |
| 5.69 | -1.1 |
| 6.19 | -0.7 |
| 7.19 | -0.3 |
| 8.19 | -0.2 |
| 10.19 | -0.1 |